# Calculated enthalpies of isomers (gas phase, 298.15 K)

## C11H21N3O3S (±0.3 kcal/mol)

isomer	relative enthalpy (kcal/mol)
CN(C)[C@@]12CN[C@@H]1[C@H](C=O)CC[C@@H](S(C)(=O)=O)N2	0.0
CN(C)[C@@]12CN[C@@H]1[C@@H](C=O)CC[C@H](S(C)(=O)=O)N2	3.5
CN(C)[C@@]12CN[C@H]1[C@@H](C=O)CC[C@@H](S(C)(=O)=O)N2	13.1
CN(C)[C@@]12CN[C@@H]1[C@@H](C=O)CC[C@@H](S(C)(=O)=O)N2	3.0

## C9H8F3N (±0.2 kcal/mol)

isomer	relative enthalpy (kcal/mol)
FC(F)(F)[C@@H]1C[C@H]1c1ccncc1	0.0
FC(F)(F)[C@@H]1C[C@@H]1c1ccncc1	1.7

## C14H12F3N (±0.3 kcal/mol)

isomer	relative enthalpy (kcal/mol)
N#Cc1ccc([C@@H]2CCC=C[C@@H]2C(F)(F)F)cc1	2.1
N#Cc1ccc([C@@H]2CCC=C[C@H]2C(F)(F)F)cc1	0.0

## C17H22O2 (±0.3 kcal/mol)

isomer	relative enthalpy (kcal/mol)
O=C(Oc1ccccc1)[C@@H]1CC[C@H]2CCCC[C@@H]2C1	0.0
O=C(Oc1ccccc1)[C@@H]1CC[C@H]2CCCC[C@H]2C1	2.8
O=C(Oc1ccccc1)[C@@H]1CC[C@@H]2CCCC[C@@H]2C1	8.3
O=C(Oc1ccccc1)[C@@H]1CC[C@@H]2CCCC[C@H]2C1	6.4

## C12H10N6O2 (±0.9 kcal/mol)

isomer	relative enthalpy (kcal/mol)
O[C@@H](c1cccc2cnnnc12)[C@H]1COc2nn[nH]c21	87.3
O=C(O)c1nnnn1CCc1ccc2nccnc2c1	20.1
COC(=O)c1cccc2ncc(Nc3nc[nH]n3)nc12	0.0
O=C(c1ccc2cnnc(CCO)c2c1)c1nnn[nH]1	51.3
O=C(O)c1nncnc1CCc1nncc2c[nH]cc12	41.1

## C20H31NO (±0.9 kcal/mol)

isomer	relative enthalpy (kcal/mol)
CNc1ccc2c(c1)CCC[C@@](COC1CC1)(C(C)C)CC2	12.1
CC(C)(C)[C@@H]1CCC[C@H](CCCc2ccccc2/C=N/O)C1	0.0